## Calculated bond lengths and angles (isolated molecules, atoms numbered as in the SMILES, hydrogens last)

### CC(=O)N[C@H]1[C@H]2C[C@@](F)(Cl)[C@@H]2N[C@@]1(O)Oc1nnn[nH]1

bond,length (Å)
C1-C2,1.508
C2=O3,1.217
C2-N4,1.365
N4-C5,1.445
C5-C6,1.517
C6-C7,1.545
C7-C8,1.563
C8-F9,1.359
C8-Cl10,1.764
C8-C11,1.542
C11-N12,1.441
N12-C13,1.465
C13-O14,1.367
C13-O15,1.476
O15-C16,1.324
C16:N17,1.310
N17:N18,1.368
N18:N19,1.281
N19:N20,1.354
C13-C5,1.577
N20:C16,1.339
C11-C6,1.504
C1-H21,1.088
C1-H22,1.087
C1-H23,1.088
N4-H24,1.003
C5-H25,1.088
C6-H26,1.091
C7-H27,1.086
C7-H28,1.084
C11-H29,1.096
N12-H30,1.010
O14-H31,0.965
N20-H32,1.004

angle,value (degrees)
C1-C2-O3,122.5
C1-C2-N4,115.6
O3-C2-N4,121.8
C2-N4-C5,119.0
N4-C5-C6,113.0
N4-C5-C13,112.1
C6-C5-C13,97.1
C5-C6-C7,140.8
C5-C6-C11,101.2
C7-C6-C11,88.3
C6-C7-C8,84.2
C7-C8-F9,111.0
C7-C8-Cl10,118.5
C7-C8-C11,86.3

### CC(=O)NC1[C@H]2CCNCC[C@H]12

bond,length (Å)
C1-C2,1.510
C2=O3,1.216
C2-N4,1.363
N4-C5,1.428
C5-C6,1.506
C6-C7,1.502
C7-C8,1.550
C8-N9,1.473
N9-C10,1.473
C10-C11,1.538
C11-C12,1.497
C12-C5,1.501
C12-C6,1.496
C1-H13,1.088
C1-H14,1.088
C1-H15,1.087
N4-H16,1.003
C5-H17,1.083
C6-H18,1.081
C7-H19,1.092
C7-H20,1.091
C8-H21,1.090
C8-H22,1.097
N9-H23,1.008
C10-H24,1.090
C10-H25,1.100
C11-H26,1.091
C11-H27,1.091
C12-H28,1.086

angle,value (degrees)
C1-C2-O3,122.1
C1-C2-N4,115.5
O3-C2-N4,122.4
C2-N4-C5,121.9
N4-C5-C6,119.4
N4-C5-C12,116.4
C6-C5-C12,59.7
C5-C6-C7,133.5
C5-C6-C12,60.0
C7-C6-C12,115.3
C6-C7-C8,105.7
C7-C8-N9,113.1
C8-N9-C10,116.3
N9-C10-C11,113.9

### CC(=O)N[C@@H]1[C@H]2CCNCC[C@H]21

bond,length (Å)
C1-C2,1.510
C2=O3,1.216
C2-N4,1.364
N4-C5,1.427
C5-C6,1.503
C6-C7,1.510
C7-C8,1.527
C8-N9,1.459
N9-C10,1.461
C10-C11,1.526
C11-C12,1.508
C12-C5,1.498
C12-C6,1.506
C1-H13,1.089
C1-H14,1.088
C1-H15,1.085
N4-H16,1.004
C5-H17,1.084
C6-H18,1.083
C7-H19,1.092
C7-H20,1.091
C8-H21,1.101
C8-H22,1.090
N9-H23,1.010
C10-H24,1.101
C10-H25,1.090
C11-H26,1.091
C11-H27,1.091
C12-H28,1.082

angle,value (degrees)
C1-C2-O3,122.5
C1-C2-N4,115.1
O3-C2-N4,122.4
C2-N4-C5,121.4
N4-C5-C6,118.4
N4-C5-C12,118.6
C6-C5-C12,60.3
C5-C6-C7,121.3
C5-C6-C12,59.7
C7-C6-C12,120.0
C6-C7-C8,112.6
C7-C8-N9,112.2
C8-N9-C10,116.0
N9-C10-C11,112.3

### CC(=O)N[C@H]1[C@H]2CNCN[C@H]2CC[C@H]1P(C)C

bond,length (Å)
C1-C2,1.510
C2=O3,1.220
C2-N4,1.358
N4-C5,1.449
C5-C6,1.532
C6-C7,1.524
C7-N8,1.460
N8-C9,1.461
C9-N10,1.447
N10-C11,1.468
C11-C12,1.525
C12-C13,1.526
C13-C14,1.531
C14-P15,1.876
P15-C16,1.839
P15-C17,1.838
C14-C5,1.538
C11-C6,1.537
C1-H18,1.086
C1-H19,1.088
C1-H20,1.089
N4-H21,1.007
C5-H22,1.093
C6-H23,1.094
C7-H24,1.099
C7-H25,1.090
N8-H26,1.012
C9-H27,1.098
C9-H28,1.088
N10-H29,1.013
C11-H30,1.094
C12-H31,1.090
C12-H32,1.089
C13-H33,1.095
C13-H34,1.092
C14-H35,1.095
C16-H36,1.087
C16-H37,1.090
C16-H38,1.091
C17-H39,1.092
C17-H40,1.089
C17-H41,1.089

angle,value (degrees)
C1-C2-O3,122.0
C1-C2-N4,115.4
O3-C2-N4,122.6
C2-N4-C5,121.9
N4-C5-C6,112.4
N4-C5-C14,110.8
C6-C5-C14,115.3
C5-C6-C7,114.9
C5-C6-C11,110.4
C7-C6-C11,110.7
C6-C7-N8,108.2
C7-N8-C9,110.4
N8-C9-N10,111.8
C9-N10-C11,112.6